**Calculated proton affinities (isolated molecules, 298.15 K, from a machine-learned potential, ±0.5 kcal/mol)**

OB(O)C(O)c1nnn[nH]1:

ion formed                atom  proton affinity (kcal/mol)
OB(O)C(O)c1[nH]nn[nH+]1   N     210.2
OB(O)C(O)c1n[nH+]n[nH]1   N     205.7
OB(O)C(O)c1nn[nH+][nH]1   N     192.8
OB(O)C([OH2+])c1nnn[nH]1  O     186.5

OB(O)C(Sc1ccccc1)c1ccc2cccnc2c1C(F)F:

ion formed                                atom  proton affinity (kcal/mol)
OB(O)C(Sc1ccccc1)c1ccc2ccc[nH+]c2c1C(F)F  N     223.0
OB(O)C([SH+]c1ccccc1)c1ccc2cccnc2c1C(F)F  S     210.3

OB(O)C1(Cl)CCC1:

ion formed            atom  proton affinity (kcal/mol)
OB([OH2+])C1(Cl)CCC1  O     181.2

OB(O)C12CCCCCCC1CNC2:

ion formed                 atom  proton affinity (kcal/mol)
OB(O)C12CCCCCCC1C[NH2+]C2  N     233.9
OB([OH2+])C12CCCCCCC1CNC2  O     196.2